## Computed tautomers (isolated molecules, 298.15 K, machine-learned potential, ±1.9 kJ/mol)

tautomer A: tautomer B, ΔH (A to B) (kJ/mol), ΔG (A to B) (kJ/mol)
CC(C)c1cnccc1O: CC(C)c1c[nH]ccc1=O, 4, 4
CC(C)c1cnccc1O: CC(C)C1C=NC=CC1=O, 82, 79
CC(C)c1cnccc1S: CC(C)c1c[nH]ccc1=S, 16, 19
CC(C)c1cnccc1S: CC(C)C1C=NC=CC1=S, 99, 100
CCc1ccncc1C(N)=O: CCc1ccncc1C(=N)O, 51, 52